# Computed geometry (isolated molecules, Å, at the energy minimum)

52
C19H29NO2S
C -2.298 1.783 -0.020
H 3.077 -1.630 -2.197
C -2.283 4.014 0.934
H -2.786 4.795 1.486
H -3.913 1.243 -2.118
H 0.183 -1.728 2.959
H 2.808 -2.610 1.533
C 1.023 -3.396 -1.178
H 0.138 -2.772 -1.292
C -2.925 2.808 0.689
C -3.498 0.303 -1.738
H 1.122 4.545 -1.107
H 1.301 -3.761 -2.169
H 1.818 3.268 -0.122
C 1.412 -0.412 -1.704
H 3.289 -0.774 -0.695
C 1.348 -1.093 1.426
C -1.000 4.220 0.448
H -2.450 -0.368 -0.002
H 1.391 1.070 -0.155
C -0.336 3.228 -0.270
C 2.176 -2.619 -0.540
O -2.481 -0.179 -2.593
H -4.291 -0.444 -1.760
H 2.188 -0.390 1.362
C 0.207 -0.546 0.560
H 1.204 2.895 -1.733
H 0.659 -0.977 -2.258
C -3.045 0.499 -0.290
C 1.889 -2.451 0.970
H -0.435 0.077 1.185
N 1.032 -1.186 2.848
C -0.993 2.010 -0.474
H -0.279 -4.966 -0.398
S 0.747 -3.809 1.431
C 0.712 0.323 -0.579
H 3.049 -3.276 -0.594
C 1.029 3.494 -0.842
H 0.595 -0.053 4.538
H -3.936 0.502 0.341
H 1.801 0.338 -2.395
H -3.932 2.649 1.054
H 1.860 0.608 3.507
H -1.658 0.256 -2.340
H 1.451 -5.331 -0.301
H -0.410 -1.364 0.183
H -0.506 5.170 0.607
C 2.557 -1.333 -1.285
C 0.893 0.104 3.504
O -0.375 1.023 -1.221
H 0.163 0.779 3.039
C 0.707 -4.538 -0.232
SMILES: CN[C@@H]1C[C@H](Oc2c(C)cccc2CCO)CC[C@@H]2CCS[C@@H]21

20
C6H10O4
H 0.306 1.420 3.106
O -0.424 -0.505 2.577
H -1.957 0.234 1.326
C -0.610 0.869 2.935
H 2.093 -0.116 -1.465
H -0.655 0.421 -2.840
C 1.040 -0.296 -1.646
O -1.053 -1.048 -0.764
H 0.599 -1.584 1.200
H -1.411 1.041 3.640
H 1.003 0.798 -3.554
H -0.907 -1.741 -1.420
C 0.219 -0.582 -0.406
C 0.410 0.232 -2.850
C 0.005 0.676 0.430
H 0.973 1.018 0.796
O 0.766 -1.156 -2.750
H -0.426 1.455 -0.200
C -0.921 0.412 1.583
O 0.949 -1.548 0.302
SMILES: OC(O)(C[C@@H]1CO1)[C@@H]1CO1